Calculated enthalpies of isomers (isolated molecules, 298.15 K)

**C12H15NO (±1 kJ/mol)**

isomer,ΔH relative to the lowest isomer listed (kJ/mol)
CN(C)/C=C/C=C\C=C/c1ccco1,13
CN(C)/C=C/C=C/C=C\c1ccco1,6
CN(C)/C=C/C=C\C=C\c1ccco1,4
CN(C)/C=C/C=C/C=C/c1ccco1,0

**C9H12O4 (±1 kJ/mol)**

isomer,ΔH relative to the lowest isomer listed (kJ/mol)
COC(=O)CC(=O)/C=C(/O)C1CC1,50
COC(=O)CC(=O)/C=C(\O)C1CC1,0

**C9H11NO2 (±0.9 kJ/mol)**

isomer,ΔH relative to the lowest isomer listed (kJ/mol)
C=C(C)[C@@H]1C=C[C@@H]([N+](=O)[O-])C=C1,3
C=C(C)[C@@H]1C=C[C@H]([N+](=O)[O-])C=C1,0

**C15H22N2O2 (±1.2 kJ/mol)**

isomer,ΔH relative to the lowest isomer listed (kJ/mol)
CC(C)(C)c1ccnc(C(=O)C[C@H]2C[C@H]2CN)c1O,9
CC(C)(C)c1ccnc(C(=O)C[C@H]2C[C@@H]2CN)c1O,0

**C11H13Br2N3O2S2 (±1.3 kJ/mol)**

isomer,ΔH relative to the lowest isomer listed (kJ/mol)
O=C(O)[C@]1(NC(Br)(Br)c2c[nH]c(S)n2)CS[C@H]2CC[C@@H]21,74
O=C(O)[C@]1(NC(Br)(Br)c2c[nH]c(S)n2)CS[C@H]2CC[C@H]21,1
O=C(O)[C@]1(NC(Br)(Br)c2c[nH]c(S)n2)CS[C@@H]2CC[C@@H]21,0

**C15H24N2O (±1.2 kJ/mol)**

isomer,ΔH relative to the lowest isomer listed (kJ/mol)
C(#C[C@H]1CCCOCN1)[C@H]1CC[C@H]2CCN[C@@H]2C1,22
C(#C[C@H]1CCCOCN1)[C@H]1CC[C@@H]2CCN[C@H]2C1,3
C(#C[C@H]1CCCOCN1)[C@H]1CC[C@H]2CCN[C@H]2C1,1
C(#C[C@H]1CCCOCN1)[C@H]1CC[C@@H]2CCN[C@@H]2C1,0

**C7H7ClN2O2 (±2 kJ/mol)**

isomer,ΔH relative to the lowest isomer listed (kJ/mol)
O=[N+]([O-])C[C@H](Cl)c1ccncc1,307
O=C(NO)Nc1ccc(Cl)cc1,114
O=C(O)[C@H](Cl)Nc1ccncc1,0

**C7H10S (±1.5 kJ/mol)**

isomer,ΔH relative to the lowest isomer listed (kJ/mol)
C#CCCSCC=C,240
C=CCSCC#CC,222
CC(C)c1ccsc1,5
2-isopropylthiophene (CC(C)c1cccs1),4
CCc1ccc(C)s1,0
CCc1cscc1C,0